Conformers (computed, gas phase, atoms numbered as in the SMILES, hydrogens last, from a machine-learned potential, ±0.1 kcal/mol)

O=C(NC1CCCC1)N[C@@H]1C[C@@H]2CCN[C@@H]2C1

conformer  shape                                                                                                     ΔE (kcal/mol)
1          O1-C2-N3-C4 11°; C2-N3-C4-C5 -173°; O1-C2-N9-C10 9°; C2-N9-C10-C11 -81°                                   0.00
2          O1-C2-N3-C4 -10°; C2-N3-C4-C5 -72°; O1-C2-N9-C10 -12°; C2-N9-C10-C11 -75°                                 0.49
3          O1-C2-N3-C4 -8°; C2-N3-C4-C5 -171°; O1-C2-N9-C10 -157°; C2-N9-C10-C11 179°                                0.77
4          O1-C2-N3-C4 -11°; C2-N3-C4-C5 166°; O1-C2-N9-C10 -9°; C2-N9-C10-C11 67°; hydrogen bond N15-H···O1 2.21 Å  0.79
5          O1-C2-N3-C4 10°; C2-N3-C4-C5 167°; O1-C2-N9-C10 158°; C2-N9-C10-C11 -64°                                  1.16

O=C(NC1CCCC1)N[C@@H]1C[C@H]2CCN[C@@H]2C1

conformer  shape                                                                      ΔE (kcal/mol)
1          O1-C2-N3-C4 -11°; C2-N3-C4-C5 -78°; O1-C2-N9-C10 -12°; C2-N9-C10-C11 -70°  0.00
2          O1-C2-N3-C4 12°; C2-N3-C4-C5 -168°; O1-C2-N9-C10 10°; C2-N9-C10-C11 -80°   0.24
3          O1-C2-N3-C4 10°; C2-N3-C4-C5 -167°; O1-C2-N9-C10 12°; C2-N9-C10-C11 -166°  0.68
4          O1-C2-N3-C4 -11°; C2-N3-C4-C5 -76°; O1-C2-N9-C10 -12°; C2-N9-C10-C11 -72°  0.75
5          O1-C2-N3-C4 -11°; C2-N3-C4-C5 171°; O1-C2-N9-C10 -11°; C2-N9-C10-C11 -72°  1.08